# Computed enthalpies of isomers (gas phase, 298.15 K)

## C4H7NS (±0.16 kcal/mol)

isomer	relative enthalpy (kcal/mol)
CS/C=C/C=N	0.0
CS/C=C\C=N	2.6

## C6H10ClN (±0.4 kcal/mol)

isomer	relative enthalpy (kcal/mol)
CC[C@H](C#N)CCCl	0.0
CCC[C@H](Cl)CC#N	0.1
NC1=CCC[C@H]1CCl	4.8
CC(C)/N=C/C=C/Cl	20.0
Cl[C@]12CCNC[C@H]1C2	22.9
C=C[C@H](Cl)N/C=C\C	26.0
C=CC[N@]1C[C@@H]1CCl	43.4
CN(C)CC#CCCl	53.1

## C6H9NO3 (±0.5 kcal/mol)

isomer	relative enthalpy (kcal/mol)
CC(=O)C[C@H](O)[C@H](O)C#N	0.0
N#CC[C@H](O)C(=O)CCO	0.8
N#CCCC(=O)[C@H](O)CO	0.9
CO[C@](O)(C#N)CC(C)=O	6.2
COCC(=O)[C@H](O)CC#N	15.0
COC[C@H](O)C(=O)CC#N	15.6

## C9H16O3 (±0.2 kcal/mol)

isomer	relative enthalpy (kcal/mol)
CC(C)(C)C(=O)/C=C\[C@H](O)CO	0.0
CC(C)(C)C(=O)/C=C/[C@H](O)CO	0.7

## C13H8F3NO (±0.8 kcal/mol)

isomer	relative enthalpy (kcal/mol)
N#CCc1ccc(-c2ccc(C(F)(F)F)cc2)o1	0.0
C=C/C=C(/C(=O)C#N)c1ccc(C(F)(F)F)cc1	20.1
CC#Cc1cc(-c2ccc(C(F)(F)F)cc2)no1	49.3

## C8H9NO4 (±0.6 kcal/mol)

isomer	relative enthalpy (kcal/mol)
CC(=O)OC(=O)CCC(=O)CC#N	0.0
C=C/C=C(\OC(C)=O)C(=O)C(N)=O	12.8
CO/C=N/OC(=O)Cc1ccco1	63.4
O=[N+]([O-])c1cc(CO)ccc1CO	75.1
O=[N+]([O-])OCCOc1ccccc1	105.2
COOCc1ccc([N+](=O)[O-])cc1	135.6

## C5H7BrS (±0.3 kcal/mol)

isomer	relative enthalpy (kcal/mol)
S[C@H]1CCC=C1Br	0.0
CS[C@H]1C=C(Br)C1	24.8
CC#CCSCBr	28.4
C#C[C@H](Br)CCS	30.0
CSCC=C=CBr	31.0
C#CCCSCBr	32.3

## C10H18O2Si (±0.2 kcal/mol)

isomer	relative enthalpy (kcal/mol)
C=C/C=C(\CCO)C(=O)[Si](C)(C)C	0.0
C=C/C=C(/CCO)C(=O)[Si](C)(C)C	4.3